**Conformers, calculated (gas phase, atoms numbered as in the SMILES, hydrogens last, ±0.4 kJ/mol)**

CS[C@@H]1N[C@H]1Oc1ccccc1

| conformer | shape | ΔE (kJ/mol) |
| --- | --- | --- |
| 1 | C1-S2-C3-N4 -67°; N4-C5-O6-C7 -84°; C5-O6-C7-C8 -169° | 0.0 |
| 2 | C1-S2-C3-N4 -61°; N4-C5-O6-C7 161°; C5-O6-C7-C8 -10° | 1.2 |
| 3 | C1-S2-C3-N4 -67°; N4-C5-O6-C7 157°; C5-O6-C7-C8 -6° | 1.2 |
| 4 | C1-S2-C3-N4 154°; N4-C5-O6-C7 -84°; C5-O6-C7-C8 11° | 3.8 |

CS[C@@H]1N[C@H]1c1cccs1

| conformer | shape | ΔE (kJ/mol) |
| --- | --- | --- |
| 1 | C1-S2-C3-N4 -80°; N4-C5-C6-C7 -172° | 0.0 |
| 2 | C1-S2-C3-N4 -79°; N4-C5-C6-C7 1° | 1.8 |
| 3 | C1-S2-C3-N4 146°; N4-C5-C6-C7 1° | 5.4 |
| 4 | C1-S2-C3-N4 -67°; N4-C5-C6-C7 95° | 8.7 |
| 5 | C1-S2-C3-N4 -72°; N4-C5-C6-C7 -49° | 10.5 |

C[Si](C)(C)[C@@H]1N[C@H]1C#N

| conformer | shape | ΔE (kJ/mol) |
| --- | --- | --- |
| 1 | C1-Si2-C5-N6 45° | 0.0 |
| 2 | C1-Si2-C5-N6 32° | 4.3 |

C[Si](C)(C)[C@@H]1N[C@H]1C(N)=O

| conformer | shape | ΔE (kJ/mol) |
| --- | --- | --- |
| 1 | C1-Si2-C5-N6 157°; N6-C7-C8-N9 9°; C7-C8-N9-H23 -176° | 0.0 |
| 2 | C1-Si2-C5-N6 -76°; N6-C7-C8-N9 -159°; C7-C8-N9-H23 -177°; hydrogen bond N6-H···O10 2.28 Å | 1.0 |
| 3 | C1-Si2-C5-N6 45°; N6-C7-C8-N9 31°; C7-C8-N9-H23 24° | 21.3 |

C[Si](C)(C)[C@@H]1N[C@H]1C=O

| conformer | shape | ΔE (kJ/mol) |
| --- | --- | --- |
| 1 | C1-Si2-C5-N6 44°; N6-C7-C8-O9 15° | 0.0 |
| 2 | C1-Si2-C5-N6 -88°; N6-C7-C8-O9 -156° | 4.1 |

C[Si](C)(C)[C@@H]1N[C@H]1Cc1ccccc1

| conformer | shape | ΔE (kJ/mol) |
| --- | --- | --- |
| 1 | C1-Si2-C5-N6 152°; N6-C7-C8-C9 155°; C7-C8-C9-C10 89° | 0.0 |
| 2 | C1-Si2-C5-N6 -80°; N6-C7-C8-C9 159°; C7-C8-C9-C10 102° | 0.1 |
| 3 | C1-Si2-C5-N6 -75°; N6-C7-C8-C9 39°; C7-C8-C9-C10 -86° | 0.2 |
| 4 | C1-Si2-C5-N6 -74°; N6-C7-C8-C9 -83°; C7-C8-C9-C10 73° | 0.4 |
| 5 | C1-Si2-C5-N6 -94°; N6-C7-C8-C9 149°; C7-C8-C9-C10 80° | 0.4 |